Calculated reaction thermochemistry (gas phase, 298.15 K, ±0.03 eV)

reaction                                                                                                             heat of reaction (eV)
CC(C)COC(=O)c1cccc(C(N)=O)c1 + ClCl (chlorine) → CC(C)COC(=O)c1cccc(C(N)=O)c1Cl + Cl (hydrogen chloride)             -0.895
CC(C)COC(=O)c1cccc(C(N)=O)c1 + ClCl (chlorine) → CC(C)COC(=O)c1cc(Cl)cc(C(N)=O)c1 + Cl (hydrogen chloride)           -1.235
CC(C)COC(=O)c1cccc(C(N)=O)c1 + O (water) → CC(C)COC(=O)c1cccc(C(=O)O)c1 + N (ammonia)                                0.018
CC(C)COC(=O)c1cccc(C(N)=O)c1 + O[N+](=O)[O-] (nitric acid) → CC(C)COC(=O)c1cc(C(N)=O)cc([N+](=O)[O-])c1 + O (water)  -1.238
C[Si](C)(C)CC(=O)S + C (methane) → CC(=O)S + C[Si](C)(C)C                                                            0.179
C[Si](C)(C)CC(=O)S + C (methane) → CC[Si](C)(C)C + O=CS                                                              0.639
C[Si](C)(C)CC(=O)S + ClCl (chlorine) → C[Si](C)(C)C(Cl)C(=O)S + Cl (hydrogen chloride)                               -1.105
C[Si](C)(C)CC(=O)S + ClCl (chlorine) → C[Si](C)(CCl)CC(=O)S + Cl (hydrogen chloride)                                 -1.091
CC(C)(C)c1ccc(C#N)cc1 + C (methane) → CC(C)C (isobutane) + Cc1ccc(C#N)cc1                                            0.133
CC(C)(C)c1ccc(C#N)cc1 + O (water) → CC(C)(C)c1ccc(C(N)=O)cc1                                                         -0.740
CC(C)(C)c1ccc(C#N)cc1 + ClCl (chlorine) → CC(C)(C)c1ccc(C#N)c(Cl)c1 + Cl (hydrogen chloride)                         -1.197
CC(C)(C)c1ccc(C#N)cc1 + ClCl (chlorine) → CC(C)(CCl)c1ccc(C#N)cc1 + Cl (hydrogen chloride)                           -1.216
COc1ccc(C=O)s1 + O (water) → COc1ccc(C(O)O)s1                                                                        -0.029
COc1ccc(C=O)s1 + NO (hydroxylamine) → COc1ccc(C=NO)s1 + O (water)                                                    -0.493
COc1ccc(C=O)s1 + OO (hydrogen peroxide) → COc1ccc(C(=O)O)s1 + O (water)                                              -3.724
COc1ccc(C=O)s1 + O[N+](=O)[O-] (nitric acid) → COc1sc(C=O)cc1[N+](=O)[O-] + O (water)                                -1.106
CC(CC1CC1)OC(=O)CC(=O)O + ClCl (chlorine) → O=C(O)CC(=O)OC(CCl)CC1CC1 + Cl (hydrogen chloride)                       -1.136
CC(CC1CC1)OC(=O)CC(=O)O + CO (methanol) → COC(=O)CC(=O)OC(C)CC1CC1 + O (water)                                       -0.173
CC(CC1CC1)OC(=O)CC(=O)O + CN (methylamine) → CNC(=O)CC(=O)OC(C)CC1CC1 + O (water)                                    -0.394
CC(CC1CC1)OC(=O)CC(=O)O + ClCl (chlorine) → CC(CC1(Cl)CC1)OC(=O)CC(=O)O + Cl (hydrogen chloride)                     -1.269
CS(=O)(=O)c1cncc(CN)c1 + ClCl (chlorine) → CS(=O)(=O)c1cnc(Cl)c(CN)c1 + Cl (hydrogen chloride)                       -1.350
CS(=O)(=O)c1cncc(CN)c1 + ClCl (chlorine) → CS(=O)(=O)c1cncc(C(N)Cl)c1 + Cl (hydrogen chloride)                       -1.431
CS(=O)(=O)c1cncc(CN)c1 + ClCl (chlorine) → NCc1cncc(S(=O)(=O)CCl)c1 + Cl (hydrogen chloride)                         -1.003
CS(=O)(=O)c1cncc(CN)c1 + O[N+](=O)[O-] (nitric acid) → CS(=O)(=O)c1cc(CN)cnc1[N+](=O)[O-] + O (water)                -1.025